# Conformers (computed, gas phase, atoms numbered as in the SMILES, hydrogens last, from a machine-learned potential, ±0.1 kcal/mol)

## C1CC[C@H]2NCS[C@]23CCNC[C@H]3C1

conformer: shape, relative energy (kcal/mol)
1: S7 on C8 axial; C4 on C8 equatorial; C14 on C13 equatorial, 0.00
2: S7 on C8 axial; C4 on C8 equatorial; C14 on C13 equatorial, 2.63
3: differs in other angles, 2.86
4: differs in other angles, 6.93

## C1CC[C@H]2NCS[C@@]23CCNC[C@H]3C1

1: S7 on C8 axial; C4 on C8 equatorial; C14 on C13 axial, 0.00
2: S7 on C8 axial; C4 on C8 equatorial; C14 on C13 axial, 3.58
3: differs in other angles, 5.42
4: differs in other angles, 6.40

## C1CC[C@H]2NCS[C@H]2CC1

1: differs in other angles, 0.00
2: differs in other angles, 2.97
3: differs in other angles, 3.16
4: differs in other angles, 4.41

## C1CC[C@H]2NCSC[C@H]2C1

1: N5 on C4 equatorial; C8 on C9 axial; C3 on C4 axial; C10 on C9 equatorial, 0.00
2: differs in other angles, 6.39
3: differs in other angles, 6.68

## C1CC[C@H]2NCSC[C@@H]2C1

1: N5 on C4 equatorial; C8 on C9 equatorial; C3 on C4 equatorial; C10 on C9 equatorial, 0.00
2: N5 on C4 equatorial; C8 on C9 equatorial; C3 on C4 equatorial; C10 on C9 equatorial, 2.47

## C1CC[C@H]2NN[C@H](CO[C@H]3SCC[C@H]4CSCC[C@H]43)[C@H]2NC1

1: N6-C7-C8-O9 163°; C7-C8-O9-C10 92°; C8-O9-C10-S11 83°; O9 on C10 equatorial; C15 on C14 equatorial; C18 on C19 axial; C13 on C14 axial; C10 on C19 equatorial, 0.00
2: N6-C7-C8-O9 -61°; C7-C8-O9-C10 -170°; C8-O9-C10-S11 72°, 2.53
3: N6-C7-C8-O9 -63°; C7-C8-O9-C10 -178°; C8-O9-C10-S11 70°, 3.90
4: N6-C7-C8-O9 66°; C7-C8-O9-C10 -163°; C8-O9-C10-S11 70°, 4.28
5: N6-C7-C8-O9 57°; C7-C8-O9-C10 -158°; C8-O9-C10-S11 72°, 5.66